# Bond lengths and angles of CO[C@H]1[C@@H](N(C)C)CCN[C@H]1N, computed (gas phase, atoms numbered as in the SMILES, hydrogens last)

{"bond": "C1-O2", "length_angstrom": 1.415}
{"bond": "O2-C3", "length_angstrom": 1.419}
{"bond": "C3-C4", "length_angstrom": 1.535}
{"bond": "C4-N5", "length_angstrom": 1.466}
{"bond": "N5-C6", "length_angstrom": 1.455}
{"bond": "N5-C7", "length_angstrom": 1.455}
{"bond": "C4-C8", "length_angstrom": 1.526}
{"bond": "C8-C9", "length_angstrom": 1.529}
{"bond": "C9-N10", "length_angstrom": 1.459}
{"bond": "N10-C11", "length_angstrom": 1.461}
{"bond": "C11-N12", "length_angstrom": 1.444}
{"bond": "C11-C3", "length_angstrom": 1.530}

{"angle": "C1-O2-C3", "value_degrees": 114.4}
{"angle": "O2-C3-C4", "value_degrees": 112.1}
{"angle": "O2-C3-C11", "value_degrees": 106.0}
{"angle": "C4-C3-C11", "value_degrees": 110.0}
{"angle": "C3-C4-N5", "value_degrees": 111.7}
{"angle": "C3-C4-C8", "value_degrees": 108.4}
{"angle": "N5-C4-C8", "value_degrees": 113.0}
{"angle": "C4-N5-C6", "value_degrees": 112.3}
{"angle": "C4-N5-C7", "value_degrees": 110.8}
{"angle": "C6-N5-C7", "value_degrees": 108.3}
{"angle": "C4-C8-C9", "value_degrees": 110.7}
{"angle": "C8-C9-N10", "value_degrees": 114.4}
{"angle": "C9-N10-C11", "value_degrees": 110.6}
{"angle": "N10-C11-N12", "value_degrees": 112.8}